Geometry, calculated (isolated molecules, Å, at the energy minimum)

**CC(=O)O[C@@H](c1ccccc1)c1cc(Cl)[nH]n1, C12H11ClN2O2**

28
C12H11ClN2O2
H 2.47 -0.99 -2.85
H 0.81 1.68 0.34
H -2.64 -1.75 -2.15
O 1.59 -0.02 -0.55
H -0.36 -1.45 -1.26
C -3.37 0.10 -1.34
O 1.55 1.77 -1.91
N 0.70 0.81 2.69
H 0.76 -2.21 1.34
C -1.76 1.40 -0.10
C 0.75 -1.35 1.98
H -3.80 1.99 -0.41
C 0.69 0.02 1.63
C -2.40 -0.86 -1.57
C -0.79 0.43 -0.33
C 0.59 0.62 0.27
H 3.34 0.51 -3.25
N 0.75 -0.03 3.74
C -1.11 -0.70 -1.07
C 2.96 -0.11 -2.44
C -3.05 1.23 -0.59
C 0.79 -1.32 3.35
H -1.51 2.28 0.48
C 1.97 0.68 -1.64
H 0.78 0.32 4.68
H 3.78 -0.44 -1.80
Cl 0.88 -2.58 4.50
H -4.37 -0.03 -1.73

Rotational constants (GHz): 0.548, 0.273, 0.218

**CC(C)CNC(=O)OCC(F)(F)F, C7H12F3NO2**

25
C7H12F3NO2
H -2.49 1.86 -2.19
H 1.36 -0.77 -1.21
H 0.10 1.43 0.51
C -0.46 1.44 -1.59
C 1.64 -1.40 3.10
H -1.62 1.62 0.22
H 0.04 -2.58 2.33
O -0.99 -1.41 0.76
C -0.60 -0.08 -1.72
O 1.24 -1.88 0.79
H -1.35 1.80 -3.54
F 2.94 -1.18 2.92
C 0.09 -1.36 0.24
H 1.67 -3.31 2.17
C -1.47 2.11 -2.50
H -0.51 -0.37 -2.77
C -0.63 1.89 -0.15
H -1.37 3.20 -2.46
C 1.09 -2.39 2.10
F 1.02 -0.22 3.01
N 0.39 -0.82 -0.96
F 1.47 -1.87 4.34
H 0.55 1.71 -1.93
H -0.52 2.97 -0.07
H -1.58 -0.39 -1.36

Rotational constants (GHz): 1.711, 0.351, 0.330

**N#CC=C=O, C3HNO**

6
C3HNO
H 1.45 0.09 -0.50
N -1.28 -1.51 -1.28
C 0.44 0.03 -0.15
C 0.09 0.78 0.89
C -0.52 -0.82 -0.77
O -0.19 1.43 1.80

Rotational constants (GHz): 29.158, 2.825, 2.575

**COCCCP(C)C, C6H15OP**

23
C6H15OP
H 3.46 -2.44 0.88
C -0.02 -1.12 -0.60
H 0.01 0.71 0.55
C -0.96 1.85 -1.91
C -2.48 2.14 0.42
H 0.51 -2.29 1.13
H 3.73 -0.88 1.69
H -0.76 -1.83 -0.97
H -0.19 2.39 -1.35
H -1.21 -0.45 1.06
H -1.60 2.68 0.78
C 2.98 -1.62 1.42
H -1.58 2.57 -2.45
H -0.48 1.21 -2.65
H 2.54 -2.03 2.34
H -3.00 1.69 1.26
H 0.50 -0.70 -1.47
P -2.02 0.84 -0.80
C 0.99 -1.87 0.24
C -0.72 -0.01 0.18
O 2.02 -0.98 0.63
H 1.42 -2.70 -0.33
H -3.15 2.86 -0.05

Rotational constants (GHz): 3.534, 0.641, 0.627

**CC(=O)NC[C@@](N)(C#N)Oc1ccccc1, C11H13N3O2**

29
C11H13N3O2
H 0.51 1.57 5.52
H -1.49 -1.57 -5.23
H -0.29 -2.58 -4.41
H 1.22 0.88 -2.01
H 0.49 -0.71 4.55
H 0.84 -1.14 -3.15
C -1.24 -2.06 -4.29
H 0.77 3.21 1.57
H 0.64 -1.03 2.13
C 0.62 -0.03 2.53
H -1.75 -0.41 -0.76
H -1.24 -1.05 0.70
O 0.81 1.03 0.33
H -0.53 1.16 -1.95
C 0.69 1.09 1.70
C 0.56 1.43 4.45
H 0.66 3.54 4.03
N 1.76 -2.20 -0.23
N -1.13 -0.31 0.03
C 0.25 0.41 -1.84
C 0.65 2.54 3.61
N 0.04 -0.64 -2.79
C 0.21 -0.06 -0.37
C 0.71 2.37 2.24
C 0.55 0.16 3.90
C -1.20 -1.02 -3.20
H -2.02 -2.78 -4.06
C 1.09 -1.26 -0.26
O -2.21 -0.52 -2.74

Rotational constants (GHz): 1.397, 0.260, 0.246

**CO[C@@](O)(CC1CC1)SC, C7H14O2S**

24
C7H14O2S
H 0.73 3.25 -1.27
H -2.20 -1.00 2.21
H -2.33 0.75 1.91
O -1.67 0.59 -0.48
H 0.21 1.91 -2.40
C 1.19 1.18 -0.53
C 0.61 -0.20 -0.64
O -0.50 -0.11 1.40
H 1.30 1.55 0.48
H 3.03 2.25 -1.17
H -0.92 -4.00 0.64
H -1.30 0.14 3.23
H -0.38 -2.67 1.68
H 0.53 -3.08 0.21
H -1.19 1.40 -0.66
S -1.55 -1.94 -0.29
C 0.84 2.22 -1.58
C -0.75 -0.32 0.04
C -0.46 -3.01 0.66
H 2.49 0.92 -2.30
C 2.22 1.62 -1.52
C -1.66 -0.05 2.23
H 1.29 -0.93 -0.18
H 0.49 -0.47 -1.69

Rotational constants (GHz): 1.848, 0.721, 0.654